# Geometry and vibrations of C(=N\CC1CCC1)/[C@H]1CO1, C8H13NO (computed, isolated molecules, Å, at the energy minimum)

23
C(=N\CC1CCC1)/[C@H]1CO1 C8H13NO
C -1.380 -0.137 0.354
H -1.126 -1.753 3.187
H -2.385 0.000 0.757
C 0.965 -1.862 2.304
C 0.972 2.064 -3.215
C -0.416 -0.437 1.480
H -0.555 0.051 -2.058
N -0.993 1.093 -0.311
C -0.584 0.999 -1.507
H 1.355 -1.405 3.212
H 1.421 -2.841 2.176
H -0.993 -2.539 1.601
H 1.431 1.096 -3.372
O -0.378 2.166 -3.654
H -0.288 3.140 -1.756
H 1.591 2.928 -3.420
C -0.575 -1.767 2.249
H -1.403 -0.987 -0.343
H 1.802 -0.119 1.108
C 1.020 -0.875 1.117
C -0.119 2.189 -2.244
H 1.026 -1.407 0.163
H -0.387 0.405 2.172

Frequencies (harmonic, cm-1): 32, 61, 90, 127, 155, 204, 256, 332, 398, 453, 486, 534, 638, 772, 795, 850, 872, 901, 916, 932, 939, 973, 983, 992, 1045, 1087, 1098, 1133, 1155, 1161, 1174, 1202, 1215, 1235, 1257, 1261, 1262, 1271, 1277, 1298, 1330, 1347, 1398, 1439, 1483, 1490, 1500, 1519, 1528, 1727, 2966, 3014, 3045, 3053, 3064, 3070, 3075, 3111, 3116, 3118, 3134, 3175, 3208
Zero-point energy: 525 kJ/mol
Entropy at 298.15 K (vibrations below 60 cm^-1 counted as 60): 418.2 J/(mol K)
Rotational constants (GHz): 3.787, 0.524, 0.483